Acidities, calculated (isolated molecules, 298.15 K, from a machine-learned potential, ±0.5 kcal/mol):

NC(=O)C1CCC1C=O

{"ion_formed": "NC(=O)C1CC[C-]1C=O", "atom": "C", "deprotonation_enthalpy_kcal_per_mol": 349.6}
{"ion_formed": "[NH-]C(=O)C1CCC1C=O", "atom": "N", "deprotonation_enthalpy_kcal_per_mol": 354.5}
{"ion_formed": "NC(=O)[C-]1CCC1C=O", "atom": "C", "deprotonation_enthalpy_kcal_per_mol": 366.5}

NC(=O)C1CCC1N

{"ion_formed": "[NH-]C(=O)C1CCC1N", "atom": "N", "deprotonation_enthalpy_kcal_per_mol": 359.1}
{"ion_formed": "NC(=O)[C-]1CCC1N", "atom": "C", "deprotonation_enthalpy_kcal_per_mol": 374.6}

NC(=O)C1CCC1c1cccs1

{"ion_formed": "[NH-]C(=O)C1CCC1c1cccs1", "atom": "N", "deprotonation_enthalpy_kcal_per_mol": 355.2}
{"ion_formed": "NC(=O)[C-]1CCC1c1cccs1", "atom": "C", "deprotonation_enthalpy_kcal_per_mol": 370.3}